# Reaction enthalpies from bond strengths, calculated (gas phase, 298.15 K, bond dissociation enthalpies in kJ/mol, from a machine-learned potential, ±3 kJ/mol)

COP(=O)(OC)C1CC(S(C)(=O)=O)CO1 + chlorine (ClCl) -> hydrogen chloride (Cl) + COP(=O)(OC)C1CC(S(=O)(=O)CCl)CO1: ΔH -85 kJ/mol
  broken: H-C in COP(=O)(OC)C1CC(S(C)(=O)=O)CO1 440, Cl-Cl in chlorine (ClCl) 242
  formed: H-Cl in hydrogen chloride (Cl) 431, C-Cl in COP(=O)(OC)C1CC(S(=O)(=O)CCl)CO1 336

COP(=O)(OC)OC1CCCO1 + chloromethane (CCl) -> trimethyl phosphate (COP(=O)(OC)OC) + ClC1CCCO1: ΔH 20 kJ/mol
  broken: O-C in COP(=O)(OC)OC1CCCO1 397, C-Cl in chloromethane (CCl) 350
  formed: O-C in trimethyl phosphate (COP(=O)(OC)OC) 376, C-Cl in ClC1CCCO1 351